## Computed isomers of C4H3F3N2O3 (isolated molecules, 298.15 K, ±0.9 kJ/mol)

isomer                          relative enthalpy (kJ/mol)
O=[N+]([O-])/N=C/C=C\OC(F)(F)F  2
O=[N+]([O-])/N=C\C=C/OC(F)(F)F  7
O=[N+]([O-])/N=C/C=C/OC(F)(F)F  0
O=[N+]([O-])/N=C\C=C\OC(F)(F)F  6